## Isomers (computed, gas phase, 298.15 K, ±0.2 kcal/mol)

### C13H23F2NO

isomer: ΔH relative to the lowest isomer listed (kcal/mol)
CC(C)[C@@H]1C[C@@H](C(F)F)[C@H]2CNCC[C@H]2CO1: 1.4
CC(C)[C@@H]1C[C@@H](C(F)F)[C@@H]2CNCC[C@@H]2CO1: 1.2
CC(C)[C@@H]1C[C@H](C(F)F)[C@@H]2CNCC[C@@H]2CO1: 0.9
CC(C)[C@@H]1C[C@@H](C(F)F)[C@H]2CNCC[C@@H]2CO1: 0.0

### C11H16

C#CC[C@@H]1CC[C@H](C(=C)C)C1: 0.2
C#CC[C@@H]1CC[C@@H](C(=C)C)C1: 0.0